**Computed conformers (gas phase, atoms numbered as in the SMILES, hydrogens last, ±0.4 kJ/mol)**

CC(=O)O[C@@H](CP(C)C)[N+](=O)[O-]

conformer  shape                                                                                        energy above the lowest (kJ/mol)
1          C1-C2-O4-C5 176°; C2-O4-C5-C6 169°; O4-C5-C6-P7 -65°; C5-C6-P7-C8 91°; O4-C5-N10-O11 -12°    0.00
2          C1-C2-O4-C5 177°; C2-O4-C5-C6 168°; O4-C5-C6-P7 -69°; C5-C6-P7-C8 -179°; O4-C5-N10-O11 -13°  2.80
3          C1-C2-O4-C5 175°; C2-O4-C5-C6 166°; O4-C5-C6-P7 -84°; C5-C6-P7-C8 -62°; O4-C5-N10-O11 -9°    4.27
4          C1-C2-O4-C5 175°; C2-O4-C5-C6 166°; O4-C5-C6-P7 65°; C5-C6-P7-C8 67°; O4-C5-N10-O11 -10°     8.94

[N-]=[N+]=Nc1cccc(CC=O)c1

conformer  shape                                                  energy above the lowest (kJ/mol)
1          N2-N3-C4-C5 0°; C7-C8-C9-C10 -78°; C8-C9-C10-O11 121°  0.00
2          N2-N3-C4-C5 1°; C7-C8-C9-C10 98°; C8-C9-C10-O11 121°   0.66
3          N2-N3-C4-C5 1°; C7-C8-C9-C10 -99°; C8-C9-C10-O11 -3°   3.05

NC/C=N/CF

conformer  shape                                                 energy above the lowest (kJ/mol)
1          H7-N1-C2-C3 -58°; N1-C2-C3-N4 0°; C3-N4-C5-F6 1°      0.00
2          H7-N1-C2-C3 -150°; N1-C2-C3-N4 13°; C3-N4-C5-F6 0°    3.21
3          H7-N1-C2-C3 61°; N1-C2-C3-N4 116°; C3-N4-C5-F6 -1°    5.40
4          H7-N1-C2-C3 -175°; N1-C2-C3-N4 139°; C3-N4-C5-F6 -1°  10.77
5          H7-N1-C2-C3 -57°; N1-C2-C3-N4 -1°; C3-N4-C5-F6 -179°  15.66

COC(=O)C=C=C[SiH3]

conformer  shape                              energy above the lowest (kJ/mol)
1          C1-O2-C3-O4 0°; O2-C3-C5-C6 -1°    0.00
2          C1-O2-C3-O4 0°; O2-C3-C5-C6 -180°  0.61